**Bond strengths (calculated, isolated molecules, 298.15 K, some bonds left out, machine-learned potential, ±0.02 eV)**

C1CC2NCCC2CN1

| bond | radicals formed | bond dissociation enthalpy (eV) |
| --- | --- | --- |
| C-H | [CH]1CC2CNCCC2N1 + hydrogen atom ([H]) | 3.887 |
| C-H | C1C[C]2NCCC2CN1 + hydrogen atom ([H]) | 3.935 |
| C-H | [CH]1NCCC2NCCC12 + hydrogen atom ([H]) | 3.957 |
| C-H | [CH]1CC2NCCC2CN1 + hydrogen atom ([H]) | 3.963 |
| N-H | C1CC2CNCCC2[N]1 + hydrogen atom ([H]) | 3.996 |
| N-H | C1CC2NCCC2C[N]1 + hydrogen atom ([H]) | 4.124 |
| C-H | C1CC2NCC[C]2CN1 + hydrogen atom ([H]) | 4.204 |
| C-H | [CH]1CNC2CCNCC12 + hydrogen atom ([H]) | 4.216 |
| C-H | [CH]1CNCC2CCNC12 + hydrogen atom ([H]) | 4.314 |

C=Cc1cc(Br)cc(CN)c1

| bond | radicals formed | bond dissociation enthalpy (eV) |
| --- | --- | --- |
| C-N | [CH2]c1cc(Br)cc(C=C)c1 + amino radical ([NH2]) | 3.181 |
| C-H | C=Cc1cc(Br)cc([CH]N)c1 + hydrogen atom ([H]) | 3.464 |
| C-Br | C=Cc1c[c]cc(CN)c1 + bromine atom ([Br]) | 3.567 |
| C-C | C=Cc1c[c]cc(Br)c1 + [CH2]N | 4.145 |
| N-H | C=Cc1cc(Br)cc(C[NH])c1 + hydrogen atom ([H]) | 4.336 |
| C-H | C=[C]c1cc(Br)cc(CN)c1 + hydrogen atom ([H]) | 4.489 |
| C-H | [CH]=Cc1cc(Br)cc(CN)c1 + hydrogen atom ([H]) | 4.857 |
| C-H | C=Cc1[c]c(CN)cc(Br)c1 + hydrogen atom ([H]) | 4.925 |
| C-H | C=Cc1[c]c(Br)cc(CN)c1 + hydrogen atom ([H]) | 4.926 |
| C-H | C=Cc1cc(Br)[c]c(CN)c1 + hydrogen atom ([H]) | 4.950 |
| C-C | vinyl radical ([CH]=C) + NCc1c[c]cc(Br)c1 | 5.020 |

CC(=O)Nc1cccc(OCC#N)c1

| bond | radicals formed | bond dissociation enthalpy (eV) |
| --- | --- | --- |
| C-O | CC(=O)Nc1cccc([O])c1 + [CH2]C#N | 2.401 |
| C-N | acetyl radical (C[C]=O) + N#CCOc1cccc([NH])c1 | 3.632 |
| C-C | methyl radical ([CH3]) + N#CCOc1cccc(N[C]=O)c1 | 3.840 |
| C-H | CC(=O)Nc1cccc(O[CH]C#N)c1 + hydrogen atom ([H]) | 3.841 |
| N-H | CC(=O)[N]c1cccc(OCC#N)c1 + hydrogen atom ([H]) | 4.174 |
| C-H | [CH2]C(=O)Nc1cccc(OCC#N)c1 + hydrogen atom ([H]) | 4.249 |
| C-O | CC(=O)Nc1c[c]ccc1 + N#CC[O] | 4.479 |
| C-N | CC([NH])=O + N#CCOc1c[c]ccc1 | 4.799 |
| C-H | CC(=O)Nc1[c]c(OCC#N)ccc1 + hydrogen atom ([H]) | 4.850 |
| C-H | CC(=O)Nc1c[c]cc(OCC#N)c1 + hydrogen atom ([H]) | 4.905 |
| C-C | [CH2]Oc1cccc(NC(C)=O)c1 + [C]#N | 4.924 |
| C-H | CC(=O)Nc1[c]ccc(OCC#N)c1 + hydrogen atom ([H]) | 4.952 |
| C-H | CC(=O)Nc1cc[c]c(OCC#N)c1 + hydrogen atom ([H]) | 4.955 |

CC(=O)OC=CN=[N+]=[N-]

| bond | radicals formed | bond dissociation enthalpy (eV) |
| --- | --- | --- |
| C-O | acetyl radical (C[C]=O) + [N-]=[N+]=NC=C[O] | 2.813 |
| C-N | [CH]=COC(C)=O + [N]=[N+]=[N-] | 3.762 |
| C-C | methyl radical ([CH3]) + [N-]=[N+]=NC=CO[C]=O | 4.196 |
| C-H | [CH2]C(=O)OC=CN=[N+]=[N-] + hydrogen atom ([H]) | 4.255 |
| C-O | CC([O])=O + [CH]=CN=[N+]=[N-] | 4.334 |
| C-H | CC(=O)OC=[C]N=[N+]=[N-] + hydrogen atom ([H]) | 4.778 |
| C-H | CC(=O)O[C]=CN=[N+]=[N-] + hydrogen atom ([H]) | 4.952 |

C[Si](C)(C)C(Br)CCC1CO1

| bond | radicals formed | bond dissociation enthalpy (eV) |
| --- | --- | --- |
| C-Br | C[Si](C)(C)[CH]CCC1CO1 + bromine atom ([Br]) | 3.045 |
| C-C | [CH2]C(Br)[Si](C)(C)C + [CH2]C1CO1 | 3.668 |
| C-C | C[Si](C)(C)[CH]Br + [CH2]CC1CO1 | 3.708 |
| C-Si | C[Si](C)C + Br[CH]CCC1CO1 | 3.878 |
| C-Si | methyl radical ([CH3]) + C[Si](C)C(Br)CCC1CO1 | 4.000 |
| C-H | C[Si](C)(C)[C](Br)CCC1CO1 + hydrogen atom ([H]) | 4.049 |
| C-H | C[Si](C)(C)C(Br)[CH]CC1CO1 + hydrogen atom ([H]) | 4.117 |
| C-C | [CH2]CC(Br)[Si](C)(C)C + [CH]1CO1 | 4.204 |
| C-H | C[Si](C)(C)C(Br)C[CH]C1CO1 + hydrogen atom ([H]) | 4.272 |
| C-H | [CH2][Si](C)(C)C(Br)CCC1CO1 + hydrogen atom ([H]) | 4.398 |
| C-H | C[Si](C)(C)C(Br)CC[C]1CO1 + hydrogen atom ([H]) | 4.447 |
| C-H | C[Si](C)(C)C(Br)CCC1[CH]O1 + hydrogen atom ([H]) | 4.499 |

COC(C)(N)O

| bond | radicals formed | bond dissociation enthalpy (eV) |
| --- | --- | --- |
| C-O | methyl radical ([CH3]) + CC(N)([O])O | 3.564 |
| C-C | CO[C](N)O + methyl radical ([CH3]) | 3.810 |
| C-O | methoxy radical (C[O]) + C[C](N)O | 3.923 |
| C-N | CO[C](C)O + amino radical ([NH2]) | 3.933 |
| C-H | [CH2]OC(C)(N)O + hydrogen atom ([H]) | 4.183 |
| C-O | CO[C](C)N + hydroxyl radical ([OH]) | 4.353 |
| C-H | [CH2]C(N)(O)OC + hydrogen atom ([H]) | 4.451 |
| N-H | COC(C)([NH])O + hydrogen atom ([H]) | 4.517 |
| O-H | COC(C)(N)[O] + hydrogen atom ([H]) | 4.588 |

CC#CC=CC(=O)OCCF

| bond | radicals formed | bond dissociation enthalpy (eV) |
| --- | --- | --- |
| C-H | [CH2]C#CC=CC(=O)OCCF + hydrogen atom ([H]) | 3.784 |
| C-O | CC#CC=CC([O])=O + [CH2]CF | 3.886 |
| C-C | [CH2]OC(=O)C=CC#CC + [CH2]F | 3.915 |
| C-H | CC#CC=CC(=O)O[CH]CF + hydrogen atom ([H]) | 4.227 |
| C-H | CC#CC=CC(=O)OC[CH]F + hydrogen atom ([H]) | 4.312 |
| C-O | CC#CC=C[C]=O + [O]CCF | 4.340 |
| C-H | CC#C[C]=CC(=O)OCCF + hydrogen atom ([H]) | 4.429 |
| C-C | [CH]=CC#CC + O=[C]OCCF | 4.714 |
| C-F | [CH2]COC(=O)C=CC#CC + fluorine atom ([F]) | 4.887 |
| C-H | CC#CC=[C]C(=O)OCCF + hydrogen atom ([H]) | 4.965 |
| C-C | [C]#CC + [CH]=CC(=O)OCCF | 6.076 |

NCc1cccc2cc(S)[nH]c12

| bond | radicals formed | bond dissociation enthalpy (eV) |
| --- | --- | --- |
| S-H | NCc1cccc2cc([S])[nH]c12 + hydrogen atom ([H]) | 3.132 |
| C-N | amino radical ([NH2]) + [CH2]c1cccc2cc(S)[nH]c12 | 3.265 |
| C-H | N[CH]c1cccc2cc(S)[nH]c12 + hydrogen atom ([H]) | 3.631 |
| N-H | NCc1cccc2c1[N]C(S)=C2 + hydrogen atom ([H]) | 3.935 |
| C-S | NCc1cccc2c[c][nH]c12 + sulfanyl radical ([SH]) | 4.095 |
| N-H | [NH]Cc1cccc2cc(S)[nH]c12 + hydrogen atom ([H]) | 4.372 |
| C-H | NCc1[c]ccc2cc(S)[nH]c12 + hydrogen atom ([H]) | 4.897 |
| C-H | NCc1c[c]cc2cc(S)[nH]c12 + hydrogen atom ([H]) | 4.901 |
| C-H | NCc1cc[c]c2cc(S)[nH]c12 + hydrogen atom ([H]) | 4.911 |
| C-H | NCc1cccc2[c]c(S)[nH]c12 + hydrogen atom ([H]) | 5.213 |